Isomers, computed (gas phase, 298.15 K)

C9H12O2 (±2 kJ/mol):

isomer: enthalpy above the lowest of these (kJ/mol)
- C#CC/C=C/OCCC(C)=O: 194
- C#CC/C=C/C(=O)CCCO: 169
- C#C[C@@H](O)CC(=O)CC(=C)C: 163
- CC(C)c1ccc([C@@H]2CO2)o1: 93
- CC#C[C@@H]1CC[C@H]1CC(=O)O: 83
- C=CCC(=O)CC(=O)C(=C)C: 44
- C=C(/C=C/C(=O)O)C1CCC1: 32
- C/C=C/C=C/C=C\OC(C)=O: 24
- CC[C@@H](CC=O)c1ccco1: 8
- C=C[C@@H]1CCC(=O)[C@H](C=O)C1: 4
- C=C[C@@H]1C[C@@H](C=O)CCC1=O: 3
- C=C(C)[C@@H]1CC[C@H](C=O)C1=O: 0

C7H9F3O2S (±2 kJ/mol):

- C=C[C@@H](OC)S/C=C\OC(F)(F)F: 11
- C=C[C@@H](S)OC/C=C/OC(F)(F)F: 0

C4H6BF3O4 (±2 kJ/mol):

- O=C[C@@H](COC(F)(F)F)B(O)O: 107
- O=C(COC(F)(F)F)CB(O)O: 92
- O=C(CC(F)(F)F)OCB(O)O: 64
- O=C(O)[C@@H](CB(O)O)C(F)(F)F: 18
- O=C(O)[C@@H](CC(F)(F)F)B(O)O: 0

C5H6N2O (±1.5 kJ/mol):

- C#C[C@@H]1NC(=O)[C@@H]1N: 231
- C=CCc1ncon1: 184
- OCc1cccnn1: 140
- N#CC[C@@H]1CC(=O)N1: 65
- N#C/C=C\CC(N)=O: 31
- CC(=O)c1cnc[nH]1: 0

C7H10ClN (±0.8 kJ/mol):

- N[C@H]1C=C[C@@H](CCl)C=C1: 1
- N[C@H]1C=C[C@H](CCl)C=C1: 0

C8H6FNO2 (±2 kJ/mol):

- O=C(CF)C(=O)c1ccncc1: 111
- Nc1ccc(C(=O)C(=O)F)cc1: 0

C17H17N5O2 (±1.4 kJ/mol):

- NN[C@@]1(C(=O)Nc2cnccn2)CO[C@H](C#Cc2ccccc2)C1: 1
- NN[C@@]1(C(=O)Nc2cnccn2)CO[C@@H](C#Cc2ccccc2)C1: 0

C11H19N3O3S2 (±3 kJ/mol):

- C[C@@H]1S[C@@H](N)O[C@H]2NCCC[C@]2(C#N)[C@@H]1S(C)(=O)=O: 111
- CN[C@@H]1N[C@@]2(SC)C[C@@H](S(C)(=O)=O)[C@H](C)[C@@]2(C#N)O1: 101
- CC(=O)N[C@@H]1CSCC[C@]2(N(N)C=O)COCS[C@@H]12: 101
- CCc1c(CSC)c(NC(C)=O)n(C)c1S(N)(=O)=O: 0